# Calculated acidities of CC(C)C1CNC1 (isolated molecules, 298.15 K, from a machine-learned potential, ±0.019 eV)

ion formed: atom | deprotonation enthalpy (eV)
CC(C)C1C[N-]C1: N | 17.104